**Electron affinities of radicals, computed (gas phase, 298.15 K, ±1.8 kJ/mol)**

| radical | anion | electron affinity (kJ/mol) |
| --- | --- | --- |
| CCOCC[NH] | CCOCC[NH-] | 78.6 |